# Calculated reaction thermochemistry (gas phase, 298.15 K, ±1.7 to 4 kJ/mol)

reaction	heat of reaction (kJ/mol)
O=C(O)c1cnc(C2CC2)cn1 + C (methane) → Cc1cnc(C2CC2)cn1 + O=CO (formic acid)	32
O=C(O)c1cnc(C2CC2)cn1 + O[N+](=O)[O-] (nitric acid) → O=C(O)c1cnc(C2CC2)c([N+](=O)[O-])n1 + O (water)	-96
COC(CC1CC1)=NCc1ccccc1 + ClCl (chlorine) → COC(CC1CC1)=NCc1ccccc1Cl + Cl (hydrogen chloride)	-128
COC(CC1CC1)=NCc1ccccc1 + O[N+](=O)[O-] (nitric acid) → COC(CC1CC1)=NCc1ccc([N+](=O)[O-])cc1 + O (water)	-132
C#CC1CC1 (ethynylcyclopropane) + ClCl (chlorine) → C#CC1CC1Cl + Cl (hydrogen chloride)	-115
C#CC1CC1 (ethynylcyclopropane) + [H][H] (hydrogen) → C=CC1CC1 (vinylcyclopropane)	-166